Calculated bonds broken and formed (isolated molecules, 298.15 K, bond dissociation enthalpies in kJ/mol, machine-learned potential, ±1.9 kJ/mol)

CSCC(O)CBr + N → CN + OC(CS)CBr
Broken: C-S in CSCC(O)CBr 309, N-H in N 449
Formed: C-N in CN 352, S-H in OC(CS)CBr 365
ΔH = 758 - 717 = 41 kJ/mol

CSCC(O)CC#N + [H][H] → CC#N + CSCCO
Broken: C-C in CSCC(O)CC#N 331, H-H in [H][H] 435
Formed: C-H in CC#N 403, C-H in CSCCO 391
ΔH = 766 - 794 = -28 kJ/mol

CSCC(O)CCO + C → CCO + CSCC(C)O
Broken: C-C in CSCC(O)CCO 369, C-H in C 438
Formed: C-C in CCO 364, C-H in CSCC(C)O 430
ΔH = 807 - 794 = 13 kJ/mol